Conformers of C#CCC[C@@H](N=O)c1cccs1, computed (gas phase, atoms numbered as in the SMILES, hydrogens last, ±0.4 kJ/mol)

| conformer | shape | energy above the lowest (kJ/mol) |
| --- | --- | --- |
| 1 | C2-C3-C4-C5 -60°; C3-C4-C5-N6 176°; C4-C5-N6-O7 6°; C4-C5-C8-C9 120° | 0.00 |
| 2 | C2-C3-C4-C5 61°; C3-C4-C5-N6 64°; C4-C5-N6-O7 -132°; C4-C5-C8-C9 136° | 0.56 |
| 3 | C2-C3-C4-C5 -179°; C3-C4-C5-N6 -180°; C4-C5-N6-O7 -115°; C4-C5-C8-C9 129° | 1.25 |
| 4 | C2-C3-C4-C5 -60°; C3-C4-C5-N6 175°; C4-C5-N6-O7 9°; C4-C5-C8-C9 -62° | 1.35 |
| 5 | C2-C3-C4-C5 -180°; C3-C4-C5-N6 174°; C4-C5-N6-O7 10°; C4-C5-C8-C9 134° | 4.49 |